Conformers, computed (isolated molecules, atoms numbered as in the SMILES, hydrogens last, ±0.004 eV)

**C[C@@H]1CC[C@@H]([C@@H](c2cc[nH]n2)C(F)F)[C@@H](N(C)C)C1**

| conformer | shape | relative energy (eV) |
| --- | --- | --- |
| 1 | C4-C5-C6-C7 -173°; C5-C6-C7-C8 -139°; C5-C6-C12-F13 -178°; C5-C15-N16-C17 85°; C1 on C2 equatorial; C6 on C5 equatorial; N16 on C15 axial | 0.000 |
| 2 | C4-C5-C6-C7 -167°; C5-C6-C7-C8 62°; C5-C6-C12-F13 -57°; C5-C15-N16-C17 -142°; C1 on C2 equatorial; C6 on C5 equatorial; N16 on C15 axial | 0.004 |
| 3 | C4-C5-C6-C7 48°; C5-C6-C7-C8 89°; C5-C6-C12-F13 52°; C5-C15-N16-C17 -154°; C1 on C2 equatorial; C6 on C5 equatorial; N16 on C15 axial | 0.010 |
| 4 | C4-C5-C6-C7 -179°; C5-C6-C7-C8 59°; C5-C6-C12-F13 -175°; C5-C15-N16-C17 -179°; C1 on C2 equatorial; C6 on C5 equatorial; N16 on C15 axial | 0.042 |
| 5 | C4-C5-C6-C7 -76°; C5-C6-C7-C8 82°; C5-C6-C12-F13 174°; C5-C15-N16-C17 82°; C1 on C2 equatorial; C6 on C5 equatorial; N16 on C15 axial | 0.043 |

**C[C@@H]1CC[C@@H]([C@@H](c2cc[nH]n2)C(F)F)[C@H](N(C)C)C1**

| conformer | shape | relative energy (eV) |
| --- | --- | --- |
| 1 | C4-C5-C6-C7 75°; C5-C6-C7-C8 85°; C5-C6-C12-F13 168°; C5-C15-N16-C17 161°; C1 on C2 equatorial; C6 on C5 equatorial; N16 on C15 equatorial | 0.000 |
| 2 | C4-C5-C6-C7 65°; C5-C6-C7-C8 -102°; C5-C6-C12-F13 48°; C5-C15-N16-C17 -79°; C1 on C2 equatorial; C6 on C5 equatorial; N16 on C15 equatorial | 0.024 |
| 3 | C4-C5-C6-C7 -81°; C5-C6-C7-C8 -101°; C5-C6-C12-F13 171°; C5-C15-N16-C17 -73°; C1 on C2 equatorial; C6 on C5 equatorial; N16 on C15 equatorial | 0.069 |

**C[C@@H]1CC[C@@H]([C@H](c2cc[nH]n2)C(F)F)[C@@H](N(C)C)C1**

| conformer | shape | relative energy (eV) |
| --- | --- | --- |
| 1 | C4-C5-C6-C7 -56°; C5-C6-C7-C8 -65°; C5-C6-C12-F13 57°; C5-C15-N16-C17 -155°; C1 on C2 equatorial; C6 on C5 equatorial; N16 on C15 axial | 0.000 |
| 2 | C4-C5-C6-C7 -43°; C5-C6-C7-C8 -67°; C5-C6-C12-F13 -69°; C5-C15-N16-C17 85°; C1 on C2 equatorial; C6 on C5 equatorial; N16 on C15 axial | 0.082 |
| 3 | C4-C5-C6-C7 -56°; C5-C6-C7-C8 139°; C5-C6-C12-F13 63°; C5-C15-N16-C17 173°; C1 on C2 axial; C6 on C5 axial; N16 on C15 equatorial | 0.088 |
| 4 | C4-C5-C6-C7 -163°; C5-C6-C7-C8 80°; C5-C6-C12-F13 -164°; C5-C15-N16-C17 85°; C1 on C2 equatorial; C6 on C5 equatorial; N16 on C15 axial | 0.096 |
| 5 | C4-C5-C6-C7 -61°; C5-C6-C7-C8 -61°; C5-C6-C12-F13 176°; C5-C15-N16-C17 178°; C1 on C2 equatorial; C6 on C5 equatorial; N16 on C15 axial | 0.112 |

**C[C@@H]1CC[C@@H]([C@H](c2cc[nH]n2)C(F)F)[C@H](N(C)C)C1**

| conformer | shape | relative energy (eV) |
| --- | --- | --- |
| 1 | C4-C5-C6-C7 68°; C5-C6-C7-C8 99°; C5-C6-C12-F13 -50°; C5-C15-N16-C17 -71°; C1 on C2 equatorial; C6 on C5 equatorial; N16 on C15 equatorial | 0.000 |
| 2 | C4-C5-C6-C7 46°; C5-C6-C7-C8 79°; C5-C6-C12-F13 49°; C5-C15-N16-C17 -67°; C1 on C2 equatorial; C6 on C5 equatorial; N16 on C15 equatorial | 0.094 |
| 3 | C4-C5-C6-C7 -147°; C5-C6-C7-C8 -125°; C5-C6-C12-F13 -54°; C5-C15-N16-C17 -73°; C1 on C2 equatorial; C6 on C5 equatorial; N16 on C15 equatorial | 0.111 |
| 4 | C4-C5-C6-C7 -35°; C5-C6-C7-C8 -73°; C5-C6-C12-F13 176°; C5-C15-N16-C17 -74°; C1 on C2 equatorial; C6 on C5 equatorial; N16 on C15 equatorial | 0.121 |
| 5 | C4-C5-C6-C7 72°; C5-C6-C7-C8 135°; C5-C6-C12-F13 -162°; C5-C15-N16-C17 -77°; C1 on C2 equatorial; C6 on C5 equatorial; N16 on C15 equatorial | 0.164 |

**C[C@@H]1CC[C@@](C)(C(F)F)C1**

| conformer | shape | relative energy (eV) |
| --- | --- | --- |
| 1 | C4-C5-C7-F8 60° | 0.000 |
| 2 | C4-C5-C7-F8 56° | 0.046 |
| 3 | C4-C5-C7-F8 -67° | 0.058 |

**C[C@@H]1CC[C@](C)(C(F)F)C1**

| conformer | shape | relative energy (eV) |
| --- | --- | --- |
| 1 | C4-C5-C7-F8 -56° | 0.000 |
| 2 | C4-C5-C7-F8 179° | 0.054 |